Computed reaction thermochemistry (gas phase, 298.15 K, machine-learned potential, ±0.03 eV)

reaction	type	heat of reaction (eV)	Gibbs energy of reaction (eV)
O=[N+]([O-])c1ccnc(Br)c1 + O[N+](=O)[O-] -> O=[N+]([O-])c1cc(Br)nc([N+](=O)[O-])c1 + O	nitration of the aromatic ring with nitric acid	-1.053	-0.994
O=[N+]([O-])c1ccnc(C2CC2)c1 + [H][H] -> CCCc1cc([N+](=O)[O-])ccn1	opening of the three-membered ring with hydrogen	-1.476	-1.142
O=[N+]([O-])c1ccnc(Cl)c1 + O[N+](=O)[O-] -> O=[N+]([O-])c1cc(Cl)nc([N+](=O)[O-])c1 + O	nitration of the aromatic ring with nitric acid	-1.051	-0.992